Deprotonation enthalpies of COCS(=O)(=O)NCCl, computed (gas phase, 298.15 K, machine-learned potential, ±0.5 kcal/mol)

ion formed: atom, deprotonation enthalpy (kcal/mol)
- COCS(=O)(=O)[N-]CCl: N, 332.9
- CO[CH-]S(=O)(=O)NCCl: C, 362.2